Bond lengths and angles (calculated, isolated molecules, atoms numbered as in the SMILES, hydrogens last)

**O=C(c1ccccc1)[C@@H]1CO[C@]2(Sc3ccncn3)C[C@H]12**

bond	length (Å)
O1=C2	1.216
C2-C3	1.495
C3:C4	1.396
C4:C5	1.391
C5:C6	1.390
C6:C7	1.393
C7:C8	1.386
C2-C9	1.516
C9-C10	1.533
C10-O11	1.431
O11-C12	1.398
C12-S13	1.757
S13-C14	1.759
C14:C15	1.398
C15:C16	1.380
C16:N17	1.340
N17:C18	1.327
C18:N19	1.337
C12-C20	1.506
C20-C21	1.513
C8:C3	1.397
C21-C9	1.517
C21-C12	1.494
N19:C14	1.331

angle	value (degrees)
O1-C2-C3	120.6
O1-C2-C9	121.1
C3-C2-C9	118.3
C2-C3-C4	122.6
C2-C3-C8	118.0
C4-C3-C8	119.4
C3-C4-C5	120.2
C4-C5-C6	120.0
C5-C6-C7	120.0
C6-C7-C8	120.0
C7-C8-C3	120.3
C2-C9-C10	113.3
C2-C9-C21	111.6
C10-C9-C21	102.8

**O=C(c1ccccc1)[C@@H]1Cc2ncsc21**

bond	length (Å)
O1=C2	1.213
C2-C3	1.493
C3:C4	1.396
C4:C5	1.387
C5:C6	1.393
C6:C7	1.390
C7:C8	1.390
C2-C9	1.516
C9-C10	1.577
C10-C11	1.516
C11:N12	1.365
N12:C13	1.307
C13:S14	1.750
S14:C15	1.705
C8:C3	1.396
C15-C9	1.526
C15:C11	1.351

angle	value (degrees)
O1-C2-C3	121.2
O1-C2-C9	121.2
C3-C2-C9	117.5
C2-C3-C4	118.3
C2-C3-C8	122.2
C4-C3-C8	119.5
C3-C4-C5	120.2
C4-C5-C6	120.0
C5-C6-C7	120.1
C6-C7-C8	120.0
C7-C8-C3	120.2
C2-C9-C10	115.9
C2-C9-C15	114.8
C10-C9-C15	85.9

**O=C(c1ccccc1)N(/C=C/[C@@H]1CCCNCC1)c1ccncn1**

bond	length (Å)
O1=C2	1.213
C2-C3	1.494
C3:C4	1.392
C4:C5	1.389
C5:C6	1.391
C6:C7	1.392
C7:C8	1.388
C2-N9	1.401
N9-C10	1.425
C10=C11	1.330
C11-C12	1.496
C12-C13	1.535
C13-C14	1.529
C14-C15	1.528
C15-N16	1.457
N16-C17	1.459
C17-C18	1.524
N9-C19	1.401
C19:C20	1.400
C20:C21	1.380
C21:N22	1.341
N22:C23	1.326
C23:N24	1.334
C8:C3	1.394
C18-C12	1.534
N24:C19	1.332

angle	value (degrees)
O1-C2-C3	120.8
O1-C2-N9	122.2
C3-C2-N9	117.0
C2-C3-C4	117.9
C2-C3-C8	121.9
C4-C3-C8	120.0
C3-C4-C5	120.0
C4-C5-C6	120.0
C5-C6-C7	120.0
C6-C7-C8	120.1
C7-C8-C3	119.9
C2-N9-C10	120.5
C2-N9-C19	121.7
C10-N9-C19	117.2